Conformers, calculated (gas phase, atoms numbered as in the SMILES, hydrogens last, ±0.004 eV):

C#CC[C@@H]1NC(=O)[C@H]1c1ccccc1

conformer: shape, relative energy (eV)
1: C2-C3-C4-N5 172°; C6-C8-C9-C10 -34°, 0.000
2: C2-C3-C4-N5 -66°; C6-C8-C9-C10 -23°, 0.006
3: C2-C3-C4-N5 53°; C6-C8-C9-C10 46°, 0.026
4: C2-C3-C4-N5 54°; C6-C8-C9-C10 149°, 0.034

ONC[C@@H](c1nnno1)[C@H]1CCNN1

1: H15-O1-N2-C3 -129°; O1-N2-C3-C4 74°; N2-C3-C4-C5 55°; C3-C4-C5-N6 72°; C3-C4-C10-C11 -178°; hydrogen bond N14-H···N6 2.25 Å, 0.000
2: H15-O1-N2-C3 -104°; O1-N2-C3-C4 101°; N2-C3-C4-C5 -177°; C3-C4-C5-N6 23°; C3-C4-C10-C11 -52°, 0.090
3: H15-O1-N2-C3 -129°; O1-N2-C3-C4 73°; N2-C3-C4-C5 53°; C3-C4-C5-N6 74°; C3-C4-C10-C11 -176°; hydrogen bond N14-H···N6 2.27 Å, 0.100
4: H15-O1-N2-C3 -124°; O1-N2-C3-C4 -178°; N2-C3-C4-C5 -56°; C3-C4-C5-N6 120°; C3-C4-C10-C11 173°; hydrogen bond N14-H···N6 2.26 Å, 0.126
5: H15-O1-N2-C3 -125°; O1-N2-C3-C4 71°; N2-C3-C4-C5 51°; C3-C4-C5-N6 -120°; C3-C4-C10-C11 -178°, 0.139

C[S@@](=O)CSCO

1: C1-S2-C4-S5 -54°; S2-C4-S5-C6 -74°; C4-S5-C6-O7 87°; S5-C6-O7-H15 -64°; hydrogen bond O7-H···O3 1.78 Å, 0.000
2: C1-S2-C4-S5 178°; S2-C4-S5-C6 64°; C4-S5-C6-O7 37°; S5-C6-O7-H15 -85°; hydrogen bond O7-H···O3 1.88 Å, 0.138
3: C1-S2-C4-S5 -166°; S2-C4-S5-C6 94°; C4-S5-C6-O7 -27°; S5-C6-O7-H15 -47°; hydrogen bond O7-H···O3 1.79 Å, 0.172
4: C1-S2-C4-S5 -63°; S2-C4-S5-C6 -83°; C4-S5-C6-O7 -65°; S5-C6-O7-H15 -59°, 0.217
5: C1-S2-C4-S5 -175°; S2-C4-S5-C6 85°; C4-S5-C6-O7 66°; S5-C6-O7-H15 59°, 0.249

C=CO[C@@H](/C=C/C1CC1)CF

1: C1-C2-O3-C4 -7°; C2-O3-C4-C5 82°; O3-C4-C5-C6 11°; C5-C6-C7-C8 91°; O3-C4-C10-F11 70°, 0.000
2: C1-C2-O3-C4 -2°; C2-O3-C4-C5 78°; O3-C4-C5-C6 -137°; C5-C6-C7-C8 89°; O3-C4-C10-F11 66°, 0.009
3: C1-C2-O3-C4 -7°; C2-O3-C4-C5 83°; O3-C4-C5-C6 3°; C5-C6-C7-C8 -19°; O3-C4-C10-F11 179°, 0.021
4: C1-C2-O3-C4 -8°; C2-O3-C4-C5 82°; O3-C4-C5-C6 10°; C5-C6-C7-C8 36°; O3-C4-C10-F11 70°, 0.028
5: C1-C2-O3-C4 177°; C2-O3-C4-C5 71°; O3-C4-C5-C6 -124°; C5-C6-C7-C8 -38°; O3-C4-C10-F11 66°, 0.071

C=CO[C@@H](/C=C\C1CC1)CF

1: C1-C2-O3-C4 -4°; C2-O3-C4-C5 79°; O3-C4-C5-C6 -140°; C5-C6-C7-C8 -149°; O3-C4-C10-F11 66°, 0.000
2: C1-C2-O3-C4 1°; C2-O3-C4-C5 79°; O3-C4-C5-C6 -129°; C5-C6-C7-C8 -47°; O3-C4-C10-F11 177°, 0.092
3: C1-C2-O3-C4 2°; C2-O3-C4-C5 155°; O3-C4-C5-C6 -141°; C5-C6-C7-C8 133°; O3-C4-C10-F11 172°, 0.134
4: C1-C2-O3-C4 -1°; C2-O3-C4-C5 72°; O3-C4-C5-C6 -159°; C5-C6-C7-C8 67°; O3-C4-C10-F11 -69°, 0.136
5: C1-C2-O3-C4 2°; C2-O3-C4-C5 156°; O3-C4-C5-C6 -124°; C5-C6-C7-C8 -123°; O3-C4-C10-F11 172°, 0.143

NCCC(=S)Cl

1: H7-N1-C2-C3 63°; N1-C2-C3-C4 -62°; C2-C3-C4-S5 104°, 0.000
2: H7-N1-C2-C3 175°; N1-C2-C3-C4 64°; C2-C3-C4-S5 -113°, 0.024
3: H7-N1-C2-C3 -62°; N1-C2-C3-C4 179°; C2-C3-C4-S5 99°, 0.031
4: H7-N1-C2-C3 -64°; N1-C2-C3-C4 -56°; C2-C3-C4-S5 119°, 0.032
5: H7-N1-C2-C3 70°; N1-C2-C3-C4 180°; C2-C3-C4-S5 107°, 0.038